Reaction enthalpies from bond strengths, calculated (gas phase, 298.15 K, bond dissociation enthalpies in kcal/mol, ±0.5 kcal/mol)

Cc1nc(CC23CCCCC2CCc2nocc23)ccc1Cl + [H][H] -> Cc1ncccc1Cl + CC12CCCCC1CCc1nocc12; broken C-C in Cc1nc(CC23CCCCC2CCc2nocc23)ccc1Cl 100.9, H-H in [H][H] 104.1; formed C-H in Cc1ncccc1Cl 107.9, C-H in CC12CCCCC1CCc1nocc12 102.3; ΔH 205.0 - 210.2 = -5.2 kcal/mol

CSc1ccccc1[N+](=O)[O-] + N -> CSN + O=[N+]([O-])c1ccccc1; broken S-C in CSc1ccccc1[N+](=O)[O-] 83.7, N-H in N 107.2; formed S-N in CSN 67.1, C-H in O=[N+]([O-])c1ccccc1 115.6; ΔH 190.9 - 182.7 = 8.2 kcal/mol

ClC1CCCO1 + F -> FC1CCCO1 + Cl; broken C-Cl in ClC1CCCO1 83.9, F-H in F 136.3; formed C-F in FC1CCCO1 117.9, Cl-H in Cl 103.0; ΔH 220.2 - 220.9 = -0.7 kcal/mol